Calculated geometry and vibrations (isolated molecules, Å, at the energy minimum)

OCC[C@H]1S[C@H](B(O)O)S[C@@H](Br)[C@@H]1O, C6H12BBrO4S2:

26
OCC[C@H]1S[C@H](B(O)O)S[C@@H](Br)[C@@H]1O
H -2.50 -0.50 -1.01
H 2.20 0.17 2.26
C 0.04 -1.54 -0.82
O 0.85 2.48 0.81
S -0.00 -0.36 1.69
O 2.89 1.86 -0.17
O -0.64 -1.59 -2.06
C 1.52 -1.23 -1.07
H -0.04 -2.48 -0.27
H -2.44 -1.51 0.43
S 2.58 -1.18 0.39
B 1.82 1.55 0.61
C -2.79 0.58 0.84
H -3.86 0.58 0.66
O -2.31 1.86 0.48
Br 2.30 -2.62 -2.20
H -0.20 -2.25 -2.61
H -2.64 0.40 1.91
H -0.38 0.54 -0.49
C -2.14 -0.54 0.02
H -1.44 1.98 0.87
H 3.48 1.11 -0.28
C -0.62 -0.42 -0.02
C 1.69 0.12 1.30
H 1.05 3.31 0.37
H 1.60 -0.31 -1.65

Frequencies (harmonic, cm-1): 48, 52, 66, 83, 89, 145, 154, 178, 212, 221, 241, 260, 306, 340, 351, 380, 380, 408, 415, 451, 482, 504, 550, 557, 610, 675, 685, 725, 772, 800, 827, 857, 864, 915, 1031, 1036, 1048, 1051, 1057, 1088, 1110, 1117, 1133, 1162, 1177, 1196, 1204, 1248, 1251, 1315, 1335, 1362, 1370, 1381, 1405, 1412, 1416, 1443, 1485, 1514, 3029, 3033, 3040, 3047, 3048, 3086, 3102, 3124, 3775, 3777, 3788, 3839
Zero-point energy: 518 kJ/mol
Entropy at 298.15 K (vibrations below 60 cm^-1 counted as 60): 529.7 J/(mol K)
Rotational constants (GHz): 0.604, 0.294, 0.234

OCC[C@H]1S[C@@H](/C=N/O)C[C@H]2CCOC[C@H]21, C11H19NO3S:

35
OCC[C@H]1S[C@@H](/C=N/O)C[C@H]2CCOC[C@H]21
C -0.48 -1.01 0.62
C 1.40 0.74 0.73
H 1.61 -1.34 0.37
H -1.52 -2.07 -4.23
C -2.38 -1.10 -2.77
S -0.51 1.08 -1.23
H -0.09 -1.24 -1.47
H -1.38 0.72 1.58
C 1.68 2.58 -0.92
O -1.53 -2.12 -3.27
C -0.78 -0.67 -0.84
H -2.93 -0.34 -0.85
H 3.66 4.24 -2.37
H 2.18 -0.77 2.80
H -3.42 -1.32 -3.01
H 0.23 -0.82 4.38
H 0.83 1.44 1.36
N 2.65 2.82 -1.72
C 0.97 -0.70 0.99
H 1.82 0.53 -1.38
O 2.93 4.19 -1.75
H 0.21 0.63 3.37
H -2.12 -0.13 -3.21
H -0.62 -2.09 0.71
H -2.47 -0.66 1.41
H 1.19 3.38 -0.37
O -1.17 -0.83 2.93
C 0.13 -0.46 3.35
H -2.43 -2.03 -0.86
C 1.23 1.17 -0.72
H 1.13 -2.17 2.57
H 2.45 0.85 1.00
C 1.19 -1.08 2.46
C -1.44 -0.37 1.62
C -2.20 -1.04 -1.27

Frequencies (harmonic, cm-1): 38, 55, 58, 75, 122, 142, 156, 170, 191, 226, 236, 262, 270, 294, 330, 344, 380, 398, 403, 423, 457, 467, 508, 521, 604, 620, 661, 690, 742, 814, 871, 879, 894, 935, 940, 956, 977, 985, 1008, 1024, 1042, 1061, 1079, 1090, 1098, 1107, 1134, 1141, 1159, 1175, 1182, 1212, 1234, 1240, 1250, 1265, 1280, 1283, 1295, 1300, 1316, 1334, 1340, 1349, 1364, 1371, 1383, 1400, 1411, 1412, 1433, 1444, 1457, 1476, 1482, 1483, 1509, 1518, 1526, 1699, 2990, 2997, 3009, 3012, 3018, 3024, 3032, 3035, 3047, 3059, 3063, 3081, 3082, 3085, 3106, 3110, 3117, 3843, 3862
Zero-point energy: 790 kJ/mol
Entropy at 298.15 K (vibrations below 60 cm^-1 counted as 60): 536.3 J/(mol K)
Rotational constants (GHz): 0.475, 0.368, 0.233

OCC[C@H]1S[C@@H](/C=N/O)C[C@H]2CCOC[C@@H]21, C11H19NO3S:

35
OCC[C@H]1S[C@@H](/C=N/O)C[C@H]2CCOC[C@@H]21
H 1.87 2.06 -1.62
H -1.86 0.79 -2.56
H 3.34 2.06 2.57
O -3.49 -2.78 3.30
H 2.02 0.34 -2.02
H -0.33 1.68 -0.62
O 3.09 0.05 2.56
H 2.36 -0.55 2.71
C 1.02 0.47 0.52
C 1.31 1.17 -1.88
H -2.29 -1.51 -0.71
C 0.30 0.81 -0.79
C -1.16 -1.17 1.07
H 1.60 -0.45 0.38
C 2.53 1.35 2.39
S -0.17 0.13 1.86
C 1.97 1.57 0.99
H 0.08 -1.23 -1.38
C -1.15 -0.03 -2.65
N -2.36 -2.67 2.47
O 0.68 1.47 -3.11
C -1.68 -0.71 -0.29
H 2.81 1.61 0.29
C -0.57 -0.36 -1.27
H 1.46 2.53 0.97
H -3.43 -3.69 3.60
H -2.33 0.16 -0.15
C -0.05 0.37 -3.61
H -3.01 -0.72 2.25
C -2.28 -1.49 2.00
H -1.69 -0.90 -3.04
H -0.54 -2.06 0.95
H 0.63 -0.48 -3.77
H 1.76 1.53 3.15
H -0.45 0.67 -4.57

Frequencies (harmonic, cm-1): 45, 51, 62, 76, 114, 134, 168, 182, 194, 242, 259, 273, 298, 311, 326, 368, 397, 405, 417, 423, 450, 466, 495, 503, 557, 606, 627, 735, 742, 814, 855, 886, 904, 932, 941, 955, 980, 994, 1023, 1041, 1054, 1074, 1078, 1092, 1114, 1122, 1128, 1146, 1160, 1181, 1194, 1202, 1216, 1233, 1244, 1254, 1282, 1288, 1308, 1317, 1328, 1335, 1353, 1355, 1381, 1382, 1392, 1402, 1405, 1406, 1420, 1427, 1445, 1476, 1479, 1486, 1501, 1511, 1516, 1699, 2959, 2973, 2978, 3015, 3017, 3027, 3029, 3034, 3036, 3057, 3072, 3079, 3087, 3105, 3110, 3119, 3123, 3799, 3843
Zero-point energy: 790 kJ/mol
Entropy at 298.15 K (vibrations below 60 cm^-1 counted as 60): 533.2 J/(mol K)
Rotational constants (GHz): 0.531, 0.337, 0.217